A distorted molecule, calculated positions (Å) and forces (eV/Å, ±0.009). Atoms in the order of the SMILES, hydrogens last

## CC(=O)CSSCCC(=O)O

Energy above the relaxed shape: 3.623 eV

21
positions, forces
C -2.598 -1.641 0.175 -2.828 0.510 1.121
C -1.064 -1.373 0.115 -4.874 -2.340 3.983
O -0.586 -1.497 1.236 2.260 0.983 -0.516
C -0.475 -1.290 -1.147 -0.619 2.026 -3.290
S -0.993 0.490 -1.992 0.652 -1.040 1.554
S 0.784 1.409 -1.804 0.797 -1.695 -3.922
C 0.993 2.319 -0.430 -4.808 1.090 5.416
C 1.012 1.367 1.036 4.218 3.675 -4.651
C 2.301 0.580 0.660 -6.200 -2.302 4.738
O 3.344 0.935 0.456 7.653 4.683 -2.917
O 2.211 -0.677 1.035 -4.708 -3.247 -0.050
H -2.920 -2.591 -0.279 0.652 0.171 -0.265
H -3.192 -1.737 1.266 2.474 0.581 -2.501
H -3.197 -0.863 -0.358 0.570 -0.445 0.182
H 0.578 -1.272 -1.168 1.129 -0.196 -0.266
H -0.990 -1.892 -1.903 0.471 -0.324 0.454
H 0.083 3.032 -0.337 1.471 -0.895 0.024
H 1.832 2.934 -0.567 1.469 0.439 0.075
H 1.211 2.079 1.846 -0.409 -0.711 -0.019
H 0.242 0.699 1.016 -2.453 -0.890 0.527
H 1.171 -0.903 1.094 3.082 -0.070 0.323

Bond to hydrogen, length, relaxed length, force on H away from its neighbour:
C1–H12 1.101 1.091 -0.229
C1–H13 1.246 1.085 -3.414
C1–H14 1.117 1.090 -0.702
C4–H15 1.053 1.087 1.131
C4–H16 1.095 1.090 -0.357
C7–H17 1.160 1.088 -1.702
C7–H18 1.049 1.091 1.422
C8–H19 1.097 1.092 -0.550
C8–H20 1.020 1.089 2.425
O11–H21 1.066 0.974 -2.974